Computed deprotonation enthalpies (gas phase, 298.15 K, ±0.6 kcal/mol)

CS(=O)(=O)c1cccc(NCC(F)(F)F)c1:

ion formed: atom, deprotonation enthalpy (kcal/mol)
CS(=O)(=O)c1cccc([N-]CC(F)(F)F)c1: N, 341.4
[CH2-]S(=O)(=O)c1cccc(NCC(F)(F)F)c1: C, 361.5

CS(=O)(=O)c1cccc(NCCO)c1:

CS(=O)(=O)c1cccc([N-]CCO)c1: N, 344.0
CS(=O)(=O)c1cccc(NCC[O-])c1: O, 355.6
[CH2-]S(=O)(=O)c1cccc(NCCO)c1: C, 363.2

CS(=O)(=O)c1cccc(NCF)c1:

CS(=O)(=O)c1cccc([N-]CF)c1: N, 345.9
[CH2-]S(=O)(=O)c1cccc(NCF)c1: C, 362.6

CS(=O)(=O)c1cccc(NCS)c1:

CS(=O)(=O)c1cccc(NC[S-])c1: S, 338.1
CS(=O)(=O)c1cccc([N-]CS)c1: N, 345.1
[CH2-]S(=O)(=O)c1cccc(NCS)c1: C, 362.0

CS(=O)(=O)c1cccc(NC[N+](=O)[O-])c1:

CS(=O)(=O)c1cccc([N-]C[N+](=O)[O-])c1: N, 338.3
CS(=O)(=O)c1cccc(N[CH-][N+](=O)[O-])c1: C, 341.4
[CH2-]S(=O)(=O)c1cccc(NC[N+](=O)[O-])c1: C, 360.2

CS(=O)(=O)c1cccc(NCc2ccccc2)c1:

CS(=O)(=O)c1cccc([N-]Cc2ccccc2)c1: N, 348.9
[CH2-]S(=O)(=O)c1cccc(NCc2ccccc2)c1: C, 365.6

CSCNc1cccc(-c2ccccc2)c1:

CSC[N-]c1cccc(-c2ccccc2)c1: N, 353.5

CSCNc1cccc(C(C)=O)c1:

CSC[N-]c1cccc(C(C)=O)c1: N, 350.6
[CH2-]C(=O)c1cccc(NCSC)c1: C, 362.6

CSCNc1cccc(C=O)c1:

CSC[N-]c1cccc(C=O)c1: N, 349.3

CSCNc1cccc(CN)c1:

CSC[N-]c1cccc(CN)c1: N, 354.1
CSCNc1cccc(C[NH-])c1: N, 386.8

CSCNc1cccc(CO)c1:

CSC[N-]c1cccc(CO)c1: N, 353.3
CSCNc1cccc(C[O-])c1: O, 366.1

CSCNc1cccc(Cc2ccccc2)c1:

CSC[N-]c1cccc(Cc2ccccc2)c1: N, 357.5